# Conformers (calculated, gas phase, atoms numbered as in the SMILES, hydrogens last, from a machine-learned potential, ±0.4 kJ/mol)

## N#CC/C=C\c1cccc(CN)c1

| conformer | shape | relative energy (kJ/mol) |
| --- | --- | --- |
| 1 | C2-C3-C4-C5 101°; C4-C5-C6-C7 140°; C9-C10-C11-N12 44°; C10-C11-N12-H23 -176° | 0.00 |
| 2 | C2-C3-C4-C5 100°; C4-C5-C6-C7 135°; C9-C10-C11-N12 -108°; C10-C11-N12-H23 52° | 0.78 |
| 3 | C2-C3-C4-C5 101°; C4-C5-C6-C7 139°; C9-C10-C11-N12 86°; C10-C11-N12-H23 -56° | 1.22 |
| 4 | C2-C3-C4-C5 103°; C4-C5-C6-C7 -43°; C9-C10-C11-N12 86°; C10-C11-N12-H23 57° | 1.97 |
| 5 | C2-C3-C4-C5 -103°; C4-C5-C6-C7 43°; C9-C10-C11-N12 90°; C10-C11-N12-H23 57° | 2.03 |

## N#CC/C=C\c1cccc(N)c1

| conformer | shape | relative energy (kJ/mol) |
| --- | --- | --- |
| 1 | C2-C3-C4-C5 101°; C4-C5-C6-C7 140°; C9-C10-N11-H20 28° | 0.00 |
| 2 | C2-C3-C4-C5 101°; C4-C5-C6-C7 136°; C9-C10-N11-H20 -159° | 0.65 |
| 3 | C2-C3-C4-C5 104°; C4-C5-C6-C7 -43°; C9-C10-N11-H20 -26° | 2.29 |
| 4 | C2-C3-C4-C5 105°; C4-C5-C6-C7 -44°; C9-C10-N11-H20 26° | 2.47 |

## N#Cc1cccc(/C=C/CC(F)(F)F)c1

| conformer | shape | relative energy (kJ/mol) |
| --- | --- | --- |
| 1 | C6-C7-C8-C9 -14°; C8-C9-C10-C11 -119°; C9-C10-C11-F12 -59° | 0.00 |
| 2 | C6-C7-C8-C9 -7°; C8-C9-C10-C11 120°; C9-C10-C11-F12 177° | 0.15 |
| 3 | C6-C7-C8-C9 165°; C8-C9-C10-C11 118°; C9-C10-C11-F12 -62° | 0.31 |
| 4 | C6-C7-C8-C9 168°; C8-C9-C10-C11 -118°; C9-C10-C11-F12 -179° | 0.42 |
| 5 | C6-C7-C8-C9 -164°; C8-C9-C10-C11 0°; C9-C10-C11-F12 180° | 6.37 |

## N#Cc1cccc(/C=C\CC(F)(F)F)c1

| conformer | shape | relative energy (kJ/mol) |
| --- | --- | --- |
| 1 | C6-C7-C8-C9 47°; C8-C9-C10-C11 -117°; C9-C10-C11-F12 -178° | 0.00 |
| 2 | C6-C7-C8-C9 135°; C8-C9-C10-C11 116°; C9-C10-C11-F12 -62° | 1.00 |
| 3 | C6-C7-C8-C9 140°; C8-C9-C10-C11 -136°; C9-C10-C11-F12 -60° | 1.96 |
| 4 | C6-C7-C8-C9 -41°; C8-C9-C10-C11 -136°; C9-C10-C11-F12 -59° | 2.59 |